Isomers, calculated (isolated molecules, 298.15 K)

**C6H15NO (±1.5 kJ/mol)**

| isomer | relative enthalpy (kJ/mol) |
| --- | --- |
| CC[C@@](N)(O)C(C)C | 0.0 |
| CC(C)(C)[C@@H](O)CN | 20.3 |
| CCC[C@@H](O)N(C)C | 70.2 |

**C10H12N2O2S (±3 kJ/mol)**

| isomer | relative enthalpy (kJ/mol) |
| --- | --- |
| CC(=O)Nc1cccc(NC(=O)CS)c1 | 0.0 |
| O=C(Cc1cnccn1)[C@@H]1OCCCS1 | 188.0 |
| CN(C)c1cccc(C#N)c1S(C)(=O)=O | 230.3 |
| CC(=O)CNC(=S)NOc1ccccc1 | 249.2 |
| C#Cc1cccc(S(=O)(=O)NCCN)c1 | 293.2 |

**C11H14O2S (±1 kJ/mol)**

| isomer | relative enthalpy (kJ/mol) |
| --- | --- |
| Cc1cccc(/C=C/CS(C)(=O)=O)c1 | 0.0 |
| Cc1cccc(/C=C\CS(C)(=O)=O)c1 | 7.5 |

**C17H25N3O (±4 kJ/mol)**

| isomer | relative enthalpy (kJ/mol) |
| --- | --- |
| NC(=O)[C@@H]1NCCCC[C@@H]1CC[C@@H]1CCc2ncccc21 | 0.0 |
| C[C@@H]1C[C@@H]2NCCC[C@]2(CC[C@H]2Cc3ncccc3O2)N1 | 81.4 |
| c1cc(CO[C@@]23CCCC[C@@]24NCC[C@@H]4CCN3)ccn1 | 89.8 |

**C6H9N3O2 (±2 kJ/mol)**

| isomer | relative enthalpy (kJ/mol) |
| --- | --- |
| OCCCOc1ncncn1 | 0.0 |
| CC(=O)c1n[nH]c(C)c1NO | 149.7 |
| OCc1cnncc1CNO | 248.6 |

**C10H13F2P (±2 kJ/mol)**

| isomer | relative enthalpy (kJ/mol) |
| --- | --- |
| CP(C)c1cccc(CC(F)F)c1 | 0.0 |
| CP(C)[C@@H](c1ccccc1)C(F)F | 3.1 |

**C4H11O4P (±1.7 kJ/mol)**

| isomer | relative enthalpy (kJ/mol) |
| --- | --- |
| CO[P@@](C)(=O)OCCO | 0.0 |
| COP(=O)(CCO)OC | 21.9 |
| COCO[P@@](C)(=O)OC | 32.5 |

**C6H8FNO3 (±2 kJ/mol)**

| isomer | relative enthalpy (kJ/mol) |
| --- | --- |
| CC(=O)N[C@@H]1COC(=O)[C@@H]1F | 0.0 |
| C=C[C@@H](F)OC(=O)CC(N)=O | 12.9 |
| CC(=O)NC(=O)/C=C/[C@@H](O)F | 13.4 |
| CC(=O)O[C@@](O)(C#N)CCF | 49.1 |
| C=C(CF)CO/C=C/[N+](=O)[O-] | 465.9 |